**Reaction thermochemistry, calculated (isolated molecules, 298.15 K, ±0.02 to 0.06 eV)**

| reaction | type | ΔH (eV) | ΔG (eV) |
| --- | --- | --- | --- |
| Nc1c(O)nnc(C(O)Br)c1C[N+](=O)[O-] + N (ammonia) → Nc1c(O)nnc(C(N)O)c1C[N+](=O)[O-] + Br (hydrogen bromide) | exchange of bromine for amino | -0.016 | 0.012 |
| Nc1c(O)nnc(C(O)Br)c1C[N+](=O)[O-] + ClCl (chlorine) → Nc1c(O)nnc(C(O)Br)c1C(Cl)[N+](=O)[O-] + Cl (hydrogen chloride) | chlorination of a saturated carbon | -0.959 | -0.930 |
| Nc1c(O)nnc(C(O)Br)c1C[N+](=O)[O-] + 3 [H][H] (hydrogen) → NCc1c(C(O)Br)nnc(O)c1N + 2 O (water) | reduction of the nitro group with hydrogen | -4.608 | -4.466 |
| Nc1c(O)nnc(C(O)Br)c1C[N+](=O)[O-] + C (methane) → C[N+](=O)[O-] (nitromethane) + Cc1c(C(O)Br)nnc(O)c1N | exchange of groups with methane | 0.117 | -0.040 |
| CS(=O)(=O)C(CF)CCC(F)(F)F + C (methane) → CCCC(F)(F)F + CS(=O)(=O)CCF | exchange of groups with methane | 0.098 | -0.037 |
| CS(=O)(=O)C(CF)CCC(F)(F)F + C (methane) → CCCC(CF)S(C)(=O)=O + FC(F)F (fluoroform) | exchange of groups with methane | 0.408 | 0.339 |
| CS(=O)(=O)C(CF)CCC(F)(F)F + ClCl (chlorine) → CS(=O)(=O)C(CF)CC(Cl)C(F)(F)F + Cl (hydrogen chloride) | chlorination of a saturated carbon | -1.127 | -1.087 |
| CS(=O)(=O)C(CF)CCC(F)(F)F + ClCl (chlorine) → CS(=O)(=O)C(Cl)(CF)CCC(F)(F)F + Cl (hydrogen chloride) | chlorination of a saturated carbon | -1.143 | -1.102 |
| CC(=O)Cc1ccc(CO)[nH]1 + ClCl (chlorine) → O=C(CCl)Cc1ccc(CO)[nH]1 + Cl (hydrogen chloride) | chlorination of a saturated carbon | -1.066 | -1.037 |
| CC(=O)Cc1ccc(CO)[nH]1 + CN (methylamine) → CN=C(C)Cc1ccc(CO)[nH]1 + O (water) | imine formation with methylamine | -0.036 | 0.002 |
| CC(=O)Cc1ccc(CO)[nH]1 + NO (hydroxylamine) → CC(Cc1ccc(CO)[nH]1)=NO + O (water) | oxime formation | -0.483 | -0.426 |
| CC(=O)Cc1ccc(CO)[nH]1 + ClCl (chlorine) → CC(=O)C(Cl)c1ccc(CO)[nH]1 + Cl (hydrogen chloride) | chlorination of a saturated carbon | -1.187 | -1.157 |
| CSCC(=O)OOC(C)=O + C (methane) → CC(=O)OOC=O + CCSC | exchange of groups with methane | 0.389 | 0.289 |
| CSCC(=O)OOC(C)=O + OO (hydrogen peroxide) → CC(=O)OOC(=O)CS(C)=O + O (water) | oxidation of the sulfur atom with hydrogen peroxide | -2.239 | -2.160 |
| CSCC(=O)OOC(C)=O + ClCl (chlorine) → CC(=O)OOC(=O)CSCCl + Cl (hydrogen chloride) | chlorination of a saturated carbon | -1.179 | -1.129 |
| CSCC(=O)OOC(C)=O + ClCl (chlorine) → CSCC(=O)OOC(=O)CCl + Cl (hydrogen chloride) | chlorination of a saturated carbon | -0.931 | -0.882 |
| SCc1cccs1 + ClCl (chlorine) → SCc1cc(Cl)cs1 + Cl (hydrogen chloride) | chlorination of the aromatic ring | -1.199 | -1.175 |
| SCc1cccs1 + O[N+](=O)[O-] (nitric acid) → O=[N+]([O-])c1ccc(CS)s1 + O (water) | nitration of the aromatic ring with nitric acid | -1.134 | -1.079 |
| SCc1cccs1 + ClCl (chlorine) → SCc1sccc1Cl + Cl (hydrogen chloride) | chlorination of the aromatic ring | -1.248 | -1.222 |
| SCc1cccs1 + C (methane) → CS (methanethiol) + Cc1cccs1 (2-methylthiophene) | exchange of groups with methane | 0.110 | 0.012 |
| COC(=O)CC=CC(=O)CCN + O (water) → COC(=O)CC=CC(O)(O)CCN | hydration of the carbonyl group | -0.269 | 0.320 |
| COC(=O)CC=CC(=O)CCN + CO (methanol) → COC(=O)CC=CC(O)(CCN)OC | addition of methanol to the carbonyl group | -0.377 | 0.216 |
| COC(=O)CC=CC(=O)CCN + C=CC=C (1,3-butadiene) → COC(=O)CC1CC=CCC1C(=O)CCN | Diels-Alder reaction with 1,3-butadiene | -1.629 | -0.943 |
| COC(=O)CC=CC(=O)CCN + [H][H] (hydrogen) → COC(=O)CC=CC(O)CCN | hydrogenation of the C=O bond | -0.540 | -0.133 |
| Fc1ccc(C2CCC2Br)cc1 → Fc1ccc(C2=CCC2)cc1 + Br (hydrogen bromide) | loss of hydrogen bromide | 0.753 | 0.263 |
| Fc1ccc(C2CCC2Br)cc1 + ClCl (chlorine) → Fc1ccc(C2CCC2Br)c(Cl)c1 + Cl (hydrogen chloride) | chlorination of the aromatic ring | -1.258 | -1.223 |
| Fc1ccc(C2CCC2Br)cc1 + Cl (hydrogen chloride) → Fc1ccc(C2CCC2Cl)cc1 + Br (hydrogen bromide) | exchange of bromine for chlorine | 0.074 | 0.069 |
| Fc1ccc(C2CCC2Br)cc1 → Fc1ccc(C2C=CC2)cc1 + Br (hydrogen bromide) | loss of hydrogen bromide | 0.980 | 0.500 |
| C=Cc1cnccc1C(C)(C)CNCC1CCCC(C(C)C)C1 + O[N+](=O)[O-] (nitric acid) → C=Cc1c(C(C)(C)CNCC2CCCC(C(C)C)C2)ccnc1[N+](=O)[O-] + O (water) | nitration of the aromatic ring with nitric acid | -1.145 | -1.089 |
| C=Cc1cnccc1C(C)(C)CNCC1CCCC(C(C)C)C1 + Br (hydrogen bromide) → CC(C)C1CCCC(CNCC(C)(C)c2ccncc2CCBr)C1 | addition of hydrogen bromide to the C=C bond | -0.635 | -0.171 |
| C=Cc1cnccc1C(C)(C)CNCC1CCCC(C(C)C)C1 + O (water) → CC(C)C1CCCC(CNCC(C)(C)c2ccncc2CCO)C1 | addition of water to the C=C bond | -0.182 | 0.283 |
| C=Cc1cnccc1C(C)(C)CNCC1CCCC(C(C)C)C1 + ClCl (chlorine) → C=Cc1cnccc1C(C)(C)CNCC1CCCC(C(C)(C)Cl)C1 + Cl (hydrogen chloride) | chlorination of a saturated carbon | -1.487 | -1.433 |
| NNC1CCCCC1N + ClCl (chlorine) → NNC1(Cl)CCCCC1N + Cl (hydrogen chloride) | chlorination of a saturated carbon | -1.677 | -1.624 |
| NNC1CCCCC1N + ClCl (chlorine) → NNC1C(N)CCCC1Cl + Cl (hydrogen chloride) | chlorination of a saturated carbon | -1.321 | -1.267 |
| CN(C)C1CCN(C#N)CC1 + ClCl (chlorine) → CN(C)C1(Cl)CCN(C#N)CC1 + Cl (hydrogen chloride) | chlorination of a saturated carbon | -1.612 | -1.573 |
| CN(C)C1CCN(C#N)CC1 + O (water) → CN(C)C1CCN(C(N)=O)CC1 | addition of water to the C≡N bond | -1.258 | -0.741 |
| CN(C)C1CCN(C#N)CC1 + ClCl (chlorine) → CN(C)C1CCN(C#N)C(Cl)C1 + Cl (hydrogen chloride) | chlorination of a saturated carbon | -1.394 | -1.362 |
| CNNc1nnon1 + ClCl (chlorine) → ClCNNc1nnon1 + Cl (hydrogen chloride) | chlorination of a saturated carbon | -1.476 | -1.432 |